**Enthalpies of isomers, calculated (isolated molecules, 298.15 K, machine-learned potential, ±0.01 eV)**

C9H11NO2

isomer: ΔH relative to the lowest isomer listed (eV)
- CC#C[C@@H]1C(=O)NC(=O)[C@H]1CC: 0.000
- CC#C[C@@H]1C(=O)NC(=O)[C@@H]1CC: 0.027

C13H18N2

- C=C[C@@H](N)C[C@@H](C=C)c1ccc(N)cc1: 0.000
- C=C[C@@H](N)C[C@H](C=C)c1ccc(N)cc1: 0.013